# Geometry and vibrations (calculated, isolated molecules, Å, at the energy minimum)

## O=C[C@@H](/C=C\Br)c1cccs1, C8H7BrOS

Frequencies (harmonic, cm-1): 18, 32, 60, 110, 128, 176, 192, 305, 346, 412, 490, 532, 593, 606, 644, 698, 704, 712, 752, 773, 844, 866, 902, 917, 941, 1023, 1062, 1094, 1103, 1189, 1204, 1227, 1282, 1294, 1351, 1394, 1414, 1476, 1574, 1670, 1778, 2948, 3040, 3176, 3211, 3227, 3236, 3256
Zero-point energy: 80.0 kcal/mol
Entropy at 298.15 K (vibrations below 60 cm^-1 counted as 60): 448.4 J/(mol K)
Rotational constants (GHz): 0.967, 0.451, 0.345

18
O=C[C@@H](/C=C\Br)c1cccs1 C8H7BrOS
H -1.08 -1.12 -2.32
C -1.25 -1.47 -1.29
H 2.70 2.49 -0.85
C 0.40 0.11 -0.38
O -1.59 -2.61 -1.07
S 1.77 -0.93 -0.27
C 0.79 1.40 -0.60
H 3.92 0.19 -0.53
C 2.20 1.55 -0.68
H 0.08 2.21 -0.69
Br -2.13 1.61 2.05
H -1.67 0.42 -0.44
C -1.00 -0.42 -0.22
C -1.73 -0.23 2.17
H -1.91 -0.63 3.15
H -1.08 -2.00 1.33
C -1.27 -0.95 1.15
C 2.86 0.37 -0.52

## NN[C@@H]1OCN[C@@](F)(OC(=O)c2cncnc2S(N)(=O)=O)[C@]1(F)Br, C9H11BrF2N6O5S

Frequencies (harmonic, cm-1): 13, 22, 40, 57, 65, 85, 87, 106, 127, 152, 163, 172, 191, 203, 216, 248, 266, 276, 284, 302, 311, 319, 326, 345, 350, 363, 381, 401, 438, 454, 494, 522, 531, 563, 578, 597, 619, 633, 650, 661, 698, 736, 752, 780, 794, 801, 841, 876, 890, 901, 936, 963, 966, 1021, 1037, 1064, 1081, 1099, 1099, 1121, 1148, 1153, 1164, 1179, 1190, 1194, 1210, 1218, 1237, 1268, 1273, 1314, 1324, 1342, 1370, 1386, 1421, 1431, 1440, 1463, 1511, 1513, 1523, 1590, 1601, 1610, 1693, 1820, 3001, 3099, 3177, 3191, 3203, 3428, 3527, 3538, 3566, 3579, 3652
Zero-point energy: 152.4 kcal/mol
Entropy at 298.15 K (vibrations below 60 cm^-1 counted as 60): 656.4 J/(mol K)
Rotational constants (GHz): 0.389, 0.113, 0.095

35
NN[C@@H]1OCN[C@@](F)(OC(=O)c2cncnc2S(N)(=O)=O)[C@]1(F)Br C9H11BrF2N6O5S
N -0.32 -1.78 -1.06
N 3.78 -3.73 -2.15
F 1.00 -0.46 -2.32
H -0.81 -1.81 -0.17
H -4.82 3.28 0.60
C -0.71 0.58 0.50
C 1.90 -1.10 -0.26
Br 3.29 0.24 -0.43
C -2.03 2.57 1.39
C -0.86 2.01 0.88
O 1.34 -3.41 -0.54
C 0.27 -3.04 -1.42
O -3.71 0.97 0.23
F 1.54 -1.14 1.06
N -4.74 2.80 1.48
H 0.64 -2.99 -2.44
N 3.02 -2.56 -1.93
H -1.02 5.55 2.12
C -0.97 4.53 1.75
H 3.61 -1.76 -2.10
C 0.24 2.87 0.82
H 1.18 2.52 0.41
S -3.59 1.66 1.47
C 2.42 -2.51 -0.62
N 0.20 4.13 1.26
H 3.10 -2.81 0.18
O -1.22 -0.33 1.09
H 3.13 -4.47 -2.38
O -3.61 1.02 2.73
N -2.09 3.82 1.82
H -0.48 -3.82 -1.31
H 4.26 -4.02 -1.30
H -4.66 3.43 2.27
O 0.12 0.49 -0.57
C 0.63 -0.73 -1.05